A distorted molecule: computed positions (Å) and forces (eV/Å, ±0.009); atoms in the order of the SMILES, hydrogens last

CCCC(=O)OC:

Energy above the relaxed shape: 2.465 eV

atom x y z Fx Fy Fz
C1 0.217 2.195 -0.468 4.589 4.273 0.200
C2 1.470 1.364 -0.121 -3.912 -3.369 1.423
C3 1.027 -0.141 -0.459 -0.029 1.000 -0.628
C4 -0.068 -0.696 0.352 -5.023 0.079 5.070
O5 -0.494 -0.281 1.506 2.465 -1.428 -4.915
O6 -0.809 -1.806 -0.182 8.681 5.835 -5.217
C7 -1.688 -2.332 0.519 -5.477 -6.827 3.631
H8 -0.621 2.037 0.137 -1.072 -0.811 0.701
H9 0.612 3.317 -0.143 -1.419 -2.294 -1.131
H10 0.065 2.191 -1.525 -0.589 0.110 -0.572
H11 2.419 1.422 -0.570 0.823 1.173 -0.793
H12 1.510 1.410 0.968 0.663 -0.049 -0.052
H13 0.796 -0.235 -1.538 -0.057 0.016 0.547
H14 1.805 -0.829 -0.271 1.333 -0.762 0.085
H15 -1.326 -2.737 1.492 -0.304 0.005 -0.537
H16 -2.521 -1.767 0.707 -1.998 2.127 0.919
H17 -2.206 -3.172 -0.121 1.327 0.920 1.267